**Geometry and vibrations, computed (isolated molecules, Å, at the energy minimum)**

**CP(C)[C@H]1SCCN[C@@H]2C[C@H](Cl)[C@H](C#N)[C@@H]21, C11H18ClN2PS**

34
C11H18ClN2PS
C -1.491 -2.701 -1.933
P -1.847 -0.987 -1.401
C -1.656 -0.111 -3.004
C -0.238 -0.564 -0.557
S 1.203 -0.667 -1.656
C 2.432 -1.281 -0.484
C 2.876 -0.257 0.553
N 1.857 0.288 1.426
C 0.952 1.283 0.890
C 0.401 2.149 2.050
C -1.096 2.256 1.817
Cl -2.019 2.628 3.289
C -1.462 0.917 1.176
C -1.367 -0.186 2.137
N -1.213 -1.081 2.854
C -0.331 0.795 0.128
H -1.468 -3.353 -1.060
H -0.544 -2.773 -2.467
H -2.301 -3.037 -2.581
H -1.672 0.968 -2.849
H -0.740 -0.387 -3.527
H -2.510 -0.367 -3.630
H -0.107 -1.344 0.199
H 3.286 -1.592 -1.088
H 2.026 -2.173 -0.001
H 3.351 0.582 0.041
H 3.638 -0.724 1.182
H 1.387 -0.415 1.980
H 1.540 1.888 0.201
H 0.578 1.624 2.988
H 0.882 3.122 2.119
H -1.340 3.041 1.105
H -2.458 0.912 0.739
H -0.549 1.548 -0.637

Vibrational wavenumbers, cm⁻¹: 40, 52, 80, 88, 99, 124, 145, 166, 182, 191, 209, 222, 233, 240, 272, 285, 321, 331, 348, 375, 408, 441, 478, 514, 566, 634, 646, 682, 691, 723, 732, 752, 809, 822, 825, 832, 859, 871, 898, 921, 931, 953, 971, 993, 1005, 1048, 1052, 1097, 1115, 1132, 1161, 1182, 1197, 1214, 1226, 1232, 1254, 1272, 1293, 1299, 1314, 1316, 1330, 1336, 1343, 1368, 1384, 1388, 1408, 1457, 1463, 1469, 1478, 1481, 1482, 1496, 1525, 2285, 3020, 3025, 3029, 3032, 3033, 3037, 3072, 3076, 3078, 3094, 3096, 3114, 3119, 3122, 3124, 3126, 3134, 3541
Zero-point energy: 735.3 kJ/mol
Entropy at 298.15 K (vibrations below 60 cm^-1 counted as 60): 557.1 J/(mol K)
Rotational constants (GHz): 0.555, 0.297, 0.236

**CP(C)[C@H]1c2nc(CN)sc2CC[C@H]2[C@@H](Br)CC[C@@]21N, C14H23BrN3PS**

43
C14H23BrN3PS
C -2.209 -1.677 -1.299
P -2.288 0.154 -1.245
C -3.517 0.357 0.100
C -0.714 0.625 -0.332
C -0.368 -0.276 0.813
N -0.980 -0.053 2.032
C -0.586 -0.913 2.923
C -1.068 -0.927 4.351
N -0.611 -2.030 5.175
S 0.569 -2.060 2.342
C 0.507 -1.327 0.788
C 1.336 -1.762 -0.374
C 2.372 -0.713 -0.794
C 1.855 0.725 -0.766
C 2.751 1.786 -1.471
Br 4.089 1.085 -2.728
C 1.810 2.746 -2.213
C 0.450 2.480 -1.584
C 0.436 0.960 -1.330
N 0.305 0.183 -2.569
H -3.189 -2.047 -1.599
H -1.479 -1.990 -2.043
H -1.950 -2.107 -0.330
H -3.257 -0.208 0.994
H -3.602 1.410 0.365
H -4.485 0.023 -0.276
H -1.008 1.566 0.140
H -2.158 -0.923 4.336
H -0.763 0.008 4.822
H -0.878 -2.919 4.776
H 0.396 -2.027 5.265
H 0.674 -1.942 -1.221
H 1.843 -2.701 -0.151
H 3.249 -0.770 -0.146
H 2.712 -0.970 -1.795
H 1.816 1.045 0.279
H 3.370 2.300 -0.744
H 2.138 3.780 -2.126
H 1.793 2.500 -3.273
H -0.388 2.793 -2.208
H 0.372 3.003 -0.628
H -0.479 0.526 -3.112
H 1.135 0.285 -3.143

Vibrational wavenumbers, cm⁻¹: 17, 21, 35, 67, 82, 104, 110, 133, 157, 175, 184, 193, 217, 220, 224, 233, 246, 272, 289, 296, 300, 313, 323, 328, 367, 401, 422, 440, 465, 524, 556, 572, 592, 638, 650, 654, 686, 700, 724, 732, 743, 764, 778, 836, 840, 848, 850, 885, 887, 903, 928, 947, 954, 973, 987, 996, 1003, 1036, 1062, 1075, 1090, 1125, 1128, 1143, 1173, 1174, 1201, 1203, 1214, 1219, 1229, 1256, 1275, 1296, 1310, 1312, 1317, 1328, 1330, 1337, 1346, 1358, 1364, 1379, 1384, 1392, 1406, 1461, 1467, 1471, 1482, 1484, 1488, 1491, 1498, 1505, 1514, 1584, 1650, 1668, 3026, 3030, 3034, 3034, 3042, 3044, 3058, 3061, 3071, 3094, 3100, 3106, 3110, 3115, 3116, 3122, 3130, 3132, 3137, 3471, 3511, 3558, 3598
Zero-point energy: 949.3 kJ/mol
Entropy at 298.15 K (vibrations below 60 cm^-1 counted as 60): 633.6 J/(mol K)
Rotational constants (GHz): 0.372, 0.143, 0.118

**CP(C)[C@H]1c2ncnc(Br)c2N[C@]1(/C=N/O)C(F)F, C10H12BrF2N4OP**

31
C10H12BrF2N4OP
C -1.363 0.807 -1.683
P -1.227 -0.976 -1.268
C -0.389 -1.598 -2.774
C 0.226 -0.964 -0.080
C 1.286 0.043 -0.411
N 2.084 0.048 -1.468
C 2.871 1.129 -1.568
N 2.899 2.178 -0.748
C 2.095 2.139 0.303
Br 2.066 3.611 1.477
C 1.268 1.060 0.542
N 0.427 0.779 1.606
C -0.178 -0.538 1.373
C -1.658 -0.525 1.634
N -2.212 0.580 1.934
O -3.575 0.414 2.162
C 0.460 -1.497 2.382
F 1.784 -1.618 2.133
F -0.085 -2.735 2.247
H -0.436 1.221 -2.081
H -2.147 0.915 -2.433
H -1.665 1.372 -0.801
H -1.092 -1.522 -3.603
H -0.140 -2.650 -2.640
H 0.517 -1.041 -3.003
H 0.616 -1.982 -0.086
H 3.549 1.160 -2.409
H -0.222 1.500 1.890
H -2.217 -1.453 1.590
H -3.868 1.303 2.374
H 0.328 -1.159 3.409

Vibrational wavenumbers, cm⁻¹: 29, 43, 60, 75, 88, 94, 98, 137, 167, 171, 201, 204, 210, 223, 233, 261, 283, 304, 308, 334, 340, 396, 410, 420, 430, 522, 532, 561, 581, 608, 633, 648, 668, 698, 731, 756, 795, 806, 838, 876, 891, 898, 919, 943, 953, 958, 975, 996, 1083, 1110, 1137, 1166, 1178, 1183, 1205, 1236, 1244, 1270, 1291, 1316, 1318, 1333, 1372, 1384, 1418, 1443, 1461, 1463, 1466, 1470, 1478, 1484, 1591, 1625, 1696, 3028, 3035, 3085, 3110, 3118, 3121, 3123, 3138, 3168, 3207, 3556, 3834
Zero-point energy: 587.7 kJ/mol
Entropy at 298.15 K (vibrations below 60 cm^-1 counted as 60): 598.1 J/(mol K)
Rotational constants (GHz): 0.349, 0.209, 0.184

**CP(C)[C@H]1c2ncnc(Br)c2N[C@@]1(/C=N\O)C(F)F, C10H12BrF2N4OP**

31
C10H12BrF2N4OP
C 1.105 -0.931 2.704
P -0.249 0.037 1.932
C -1.487 -1.301 1.721
C 0.517 0.189 0.212
C 0.329 -0.995 -0.686
N 0.656 -2.252 -0.425
C 0.333 -3.127 -1.388
N -0.282 -2.857 -2.537
C -0.576 -1.590 -2.779
Br -1.446 -1.149 -4.392
C -0.267 -0.590 -1.879
N -0.367 0.781 -1.968
C 0.023 1.387 -0.684
C 1.134 2.385 -0.951
N 1.826 3.028 -0.096
O 1.430 2.719 1.214
C -1.178 2.134 -0.110
F -1.560 3.084 -1.010
F -2.226 1.282 0.015
H 1.982 -0.296 2.828
H 1.365 -1.805 2.108
H 0.777 -1.251 3.693
H -1.946 -1.468 2.696
H -2.268 -0.983 1.034
H -1.044 -2.231 1.371
H 1.576 0.332 0.427
H 0.590 -4.161 -1.212
H -1.165 1.175 -2.444
H 1.387 2.579 -1.985
H 2.011 3.271 1.744
H -0.982 2.605 0.848

Vibrational wavenumbers, cm⁻¹: 30, 48, 76, 92, 94, 109, 113, 130, 158, 171, 185, 199, 218, 230, 239, 260, 281, 305, 307, 325, 350, 373, 415, 465, 484, 516, 531, 562, 589, 592, 635, 665, 693, 701, 728, 776, 789, 814, 839, 869, 881, 888, 893, 919, 931, 947, 956, 975, 1077, 1103, 1126, 1141, 1163, 1180, 1202, 1236, 1244, 1271, 1314, 1315, 1322, 1329, 1369, 1377, 1390, 1407, 1464, 1466, 1470, 1477, 1479, 1489, 1594, 1629, 1702, 3032, 3040, 3082, 3123, 3126, 3130, 3145, 3166, 3199, 3208, 3587, 3837
Zero-point energy: 588.3 kJ/mol
Entropy at 298.15 K (vibrations below 60 cm^-1 counted as 60): 591.5 J/(mol K)
Rotational constants (GHz): 0.413, 0.206, 0.167